# Vibrations (calculated, gas phase, harmonic)

## OB(O)COc1nnc(Oc2nonc2Cl)c2ncnnc12, C8H5BClN7O5

Frequencies (harmonic, cm-1): 20, 25, 29, 45, 50, 70, 112, 125, 154, 183, 192, 213, 243, 268, 313, 380, 399, 408, 416, 422, 438, 448, 481, 498, 540, 551, 564, 596, 599, 613, 661, 684, 713, 722, 732, 775, 785, 813, 856, 882, 890, 918, 950, 979, 986, 1014, 1026, 1030, 1043, 1122, 1126, 1163, 1197, 1225, 1280, 1289, 1318, 1396, 1404, 1429, 1443, 1453, 1470, 1483, 1505, 1524, 1544, 1610, 1618, 1632, 3079, 3138, 3218, 3859, 3869
Zero-point energy: 103.3 kcal/mol
Entropy at 298.15 K (vibrations below 60 cm^-1 counted as 60): 583.0 J/(mol K)
Rotational constants (GHz): 0.492, 0.140, 0.123

## OB(O)CSc1nnno1, C2H4BN3O3S

Frequencies (harmonic, cm-1): 46, 61, 69, 167, 205, 255, 314, 387, 440, 490, 506, 519, 596, 619, 668, 726, 728, 806, 842, 981, 1012, 1021, 1031, 1063, 1149, 1203, 1313, 1357, 1424, 1446, 1472, 1482, 3051, 3116, 3854, 3907
Zero-point energy: 54.8 kcal/mol
Entropy at 298.15 K (vibrations below 60 cm^-1 counted as 60): 411.8 J/(mol K)
Rotational constants (GHz): 1.972, 0.829, 0.683

## OB(O)Cc1cnnnc1CCC[C@H]1Cc2nc[nH]c21, C12H16BN5O2

Frequencies (harmonic, cm-1): 15, 20, 27, 35, 40, 58, 82, 92, 123, 144, 198, 223, 276, 300, 308, 344, 362, 394, 425, 444, 450, 490, 501, 538, 540, 569, 597, 623, 658, 665, 668, 700, 747, 762, 784, 802, 816, 845, 856, 861, 882, 918, 954, 963, 973, 993, 1004, 1018, 1034, 1041, 1062, 1070, 1086, 1095, 1113, 1140, 1149, 1172, 1196, 1207, 1214, 1226, 1244, 1248, 1273, 1294, 1321, 1337, 1346, 1355, 1366, 1371, 1377, 1398, 1416, 1439, 1447, 1457, 1485, 1490, 1494, 1499, 1505, 1576, 1598, 1635, 3022, 3043, 3045, 3049, 3054, 3057, 3069, 3092, 3097, 3109, 3110, 3177, 3259, 3641, 3853, 3869
Zero-point energy: 180.7 kcal/mol
Entropy at 298.15 K (vibrations below 60 cm^-1 counted as 60): 584.1 J/(mol K)
Rotational constants (GHz): 0.555, 0.239, 0.209

## OB(O)Cc1ncnc(F)n1, C4H5BFN3O2

Frequencies (harmonic, cm-1): 46, 64, 108, 196, 229, 285, 339, 432, 462, 506, 525, 542, 591, 632, 708, 730, 800, 830, 836, 888, 1008, 1014, 1020, 1034, 1105, 1136, 1198, 1220, 1314, 1342, 1358, 1431, 1458, 1475, 1488, 1589, 1634, 3030, 3126, 3203, 3754, 3910
Zero-point energy: 69.5 kcal/mol
Entropy at 298.15 K (vibrations below 60 cm^-1 counted as 60): 403.7 J/(mol K)
Rotational constants (GHz): 2.225, 0.704, 0.561

## OB(O)Cc1ncns1, C3H5BN2O2S

Frequencies (harmonic, cm-1): 44, 74, 153, 263, 285, 321, 438, 506, 522, 544, 626, 646, 766, 779, 790, 797, 865, 895, 928, 1013, 1101, 1133, 1183, 1217, 1286, 1311, 1371, 1425, 1453, 1481, 1534, 3021, 3085, 3233, 3677, 3910
Zero-point energy: 61.0 kcal/mol
Entropy at 298.15 K (vibrations below 60 cm^-1 counted as 60): 381.0 J/(mol K)
Rotational constants (GHz): 3.514, 0.825, 0.688